Conformers (calculated, isolated molecules, atoms numbered as in the SMILES, hydrogens last, from a machine-learned potential, ±0.004 eV)

**C=C/C=C(\C(=O)C(C)=O)c1ccncc1**

conformer: shape | relative energy (eV)
1: C1-C2-C3-C4 180°; C3-C4-C5-O6 39°; C4-C5-C7-C8 -155°; C3-C4-C10-C11 39° | 0.000
2: C1-C2-C3-C4 180°; C3-C4-C5-O6 140°; C4-C5-C7-C8 152°; C3-C4-C10-C11 -32° | 0.074
3: C1-C2-C3-C4 -44°; C3-C4-C5-O6 129°; C4-C5-C7-C8 161°; C3-C4-C10-C11 39° | 0.108

**C=C/C=C(/C(=O)C(C)C)C(C)C**

1: C1-C2-C3-C4 179°; C3-C4-C5-O6 163°; C4-C5-C7-C8 93°; C3-C4-C10-C11 -103° | 0.000
2: C1-C2-C3-C4 179°; C3-C4-C5-O6 -172°; C4-C5-C7-C8 76°; C3-C4-C10-C11 66° | 0.036
3: C1-C2-C3-C4 179°; C3-C4-C5-O6 -42°; C4-C5-C7-C8 -75°; C3-C4-C10-C11 138° | 0.112
4: C1-C2-C3-C4 -39°; C3-C4-C5-O6 -153°; C4-C5-C7-C8 70°; C3-C4-C10-C11 103° | 0.145
5: C1-C2-C3-C4 180°; C3-C4-C5-O6 40°; C4-C5-C7-C8 86°; C3-C4-C10-C11 -58° | 0.148

**C=C/C=C(\C(=O)C(C)C)[C@@H]1CO1**

1: C1-C2-C3-C4 179°; C3-C4-C5-O6 114°; C4-C5-C7-C8 169°; C3-C4-C10-C11 -143° | 0.000
2: C1-C2-C3-C4 180°; C3-C4-C5-O6 31°; C4-C5-C7-C8 -163°; C3-C4-C10-C11 71° | 0.009
3: C1-C2-C3-C4 -180°; C3-C4-C5-O6 26°; C4-C5-C7-C8 73°; C3-C4-C10-C11 -53° | 0.040
4: C1-C2-C3-C4 179°; C3-C4-C5-O6 -32°; C4-C5-C7-C8 -74°; C3-C4-C10-C11 -32° | 0.044
5: C1-C2-C3-C4 178°; C3-C4-C5-O6 104°; C4-C5-C7-C8 -12°; C3-C4-C10-C11 -145° | 0.053

**C=C/C=C(/C(=O)C(C)C)c1ccc(Cl)cc1**

1: C1-C2-C3-C4 -178°; C3-C4-C5-O6 18°; C4-C5-C7-C8 -166°; C3-C4-C10-C11 62° | 0.000
2: C1-C2-C3-C4 -178°; C3-C4-C5-O6 180°; C4-C5-C7-C8 80°; C3-C4-C10-C11 -124° | 0.014
3: C1-C2-C3-C4 176°; C3-C4-C5-O6 -174°; C4-C5-C7-C8 77°; C3-C4-C10-C11 123° | 0.016
4: C1-C2-C3-C4 178°; C3-C4-C5-O6 -17°; C4-C5-C7-C8 115°; C3-C4-C10-C11 117° | 0.030

**C=C/C=C(/C(=O)C(C)C)c1ccc(OC)cc1**

1: C1-C2-C3-C4 177°; C3-C4-C5-O6 -21°; C4-C5-C7-C8 167°; C3-C4-C10-C11 -60°; C12-C13-O14-C15 0° | 0.000
2: C1-C2-C3-C4 -178°; C3-C4-C5-O6 18°; C4-C5-C7-C8 72°; C3-C4-C10-C11 62°; C12-C13-O14-C15 179° | 0.002
3: C1-C2-C3-C4 177°; C3-C4-C5-O6 -180°; C4-C5-C7-C8 -80°; C3-C4-C10-C11 -53°; C12-C13-O14-C15 -179° | 0.031
4: C1-C2-C3-C4 -177°; C3-C4-C5-O6 176°; C4-C5-C7-C8 -155°; C3-C4-C10-C11 55°; C12-C13-O14-C15 178° | 0.032

**C=C/C=C(\C(=O)C(C)C)c1ccc(OC)cc1**

1: C1-C2-C3-C4 178°; C3-C4-C5-O6 49°; C4-C5-C7-C8 -168°; C3-C4-C10-C11 39°; C12-C13-O14-C15 0° | 0.000
2: C1-C2-C3-C4 178°; C3-C4-C5-O6 57°; C4-C5-C7-C8 84°; C3-C4-C10-C11 -149°; C12-C13-O14-C15 1° | 0.001
3: C1-C2-C3-C4 180°; C3-C4-C5-O6 106°; C4-C5-C7-C8 169°; C3-C4-C10-C11 33°; C12-C13-O14-C15 -180° | 0.030
4: C1-C2-C3-C4 178°; C3-C4-C5-O6 106°; C4-C5-C7-C8 -66°; C3-C4-C10-C11 35°; C12-C13-O14-C15 -2° | 0.039
5: C1-C2-C3-C4 177°; C3-C4-C5-O6 77°; C4-C5-C7-C8 28°; C3-C4-C10-C11 37°; C12-C13-O14-C15 180° | 0.081